# Proton affinities of CN(CS(C)(=O)=O)C(=O)CBr (calculated, isolated molecules, 298.15 K, ±0.5 kcal/mol)

| ion formed | atom | proton affinity (kcal/mol) |
| --- | --- | --- |
| CN(CS(C)(=O)=O)C(=[OH+])CBr | O | 209.3 |